Effects of one substituent, computed (gas phase, 298.15 K, ±0.02 eV)

**Deprotonation enthalpy**

substituent	molecule	product	deprotonation enthalpy (eV)
carboxy	C=CN1CCC(C(=O)O)CC1	C=CN1CC[C-](C(=O)O)CC1	15.759
cyano	C=CN1CCC(C#N)CC1	C=CN1CC[C-](C#N)CC1	16.016
formyl	C=CN1CCC(C=O)CC1	C=CN1CC[C-](C=O)CC1	15.543
nitro	C=CN1CCC([N+](=O)[O-])CC1	C=CN1CC[C-]([N+](=O)[O-])CC1	15.288
carbamoyl	C=CN1CCC(C(N)=O)CC1	C=CN1CC[C-](C(N)=O)CC1	16.046
methoxycarbonyl	C=CN1CCC(C(=O)OC)CC1	C=CN1CC[C-](C(=O)OC)CC1	15.890
acetyl	C=CN1CCC(C(C)=O)CC1	C=CN1CC[C-](C(C)=O)CC1	15.731
methylsulfonyl	C=CN1CCC(S(C)(=O)=O)CC1	C=CN1CC[C-](S(C)(=O)=O)CC1	15.781

**Proton affinity**

substituent	molecule	product	proton affinity (eV)
cyclopropyl	O=C(Cl)CC(=O)C1CC1	O=C(Cl)CC(=[OH+])C1CC1	8.844
methylsulfonyl	CS(=O)(=O)C(=O)CC(=O)Cl	CS(=O)(=O)C(=[OH+])CC(=O)Cl	7.839
hydroxy	O=C(O)CC(=O)Cl	O=C(Cl)CC(O)=[OH+]	8.293
amino	NC(=O)CC(=O)Cl	NC(=[OH+])CC(=O)Cl	8.850
2-thienyl	O=C(Cl)CC(=O)c1cccs1	O=C(Cl)CC(=[OH+])c1cccs1	8.975
methoxy	COC(=O)CC(=O)Cl	COC(=[OH+])CC(=O)Cl	8.573
H	O=CCC(=O)Cl	O=C(Cl)CC=[OH+]	8.083